Computed reaction enthalpies from bond strengths (gas phase, 298.15 K, bond dissociation enthalpies in kJ/mol, ±2 kJ/mol)

CN=C(CP(C)C)P(C)C + [H][H] → CN=CCP(C)C + CPC; broken C-P in CN=C(CP(C)C)P(C)C 282.5, H-H in [H][H] 435.4; formed C-H in CN=CCP(C)C 404.1, P-H in CPC 335.3; ΔH 717.9 - 739.4 = -21.5 kJ/mol

C=Cc1ccccc1C(N)=O + C → C=Cc1ccc(C)cc1C(N)=O + [H][H]; broken C-H in C=Cc1ccccc1C(N)=O 473.3, C-H in C 438.0; formed C-C in C=Cc1ccc(C)cc1C(N)=O 434.6, H-H in [H][H] 435.4; ΔH 911.3 - 870.0 = 41.3 kJ/mol